Distorted molecules: calculated positions (Å), displacements from the relaxed shape (Å), forces (kJ/mol/Å, ±0.9) and work on the way back, half of force times distance (kJ/mol); atoms in the order of the SMILES, hydrogens last

CSC(=C=O)Cc1ccc(C)cc1

25
positions, displacements, forces, work
C -1.157 -1.918 -1.517 0.006 -0.034 0.009 -53.9 66.9 -45.6 1.5
S -2.796 -1.300 -0.938 -0.014 0.007 0.018 43.0 -39.5 -19.0 0.6
C -2.559 0.429 -0.941 0.032 -0.009 0.011 -98.5 48.8 -179.7 2.8
C -3.028 1.010 -2.063 -0.024 -0.010 -0.002 105.6 -89.1 198.8 1.0
O -3.376 1.516 -3.035 -0.003 -0.008 0.006 -47.3 41.9 -93.4 0.4
C -2.021 1.215 0.197 0.007 0.007 -0.024 -145.5 48.8 126.2 1.9
C -0.651 0.823 0.514 -0.051 0.004 0.005 248.0 7.7 -48.9 6.4
C 0.425 1.231 -0.306 -0.010 -0.035 0.006 38.4 61.3 -30.1 1.4
C 1.770 0.847 -0.068 0.030 -0.001 0.032 -301.2 34.2 -45.0 5.3
C 2.043 -0.051 0.934 -0.010 -0.019 -0.004 98.1 -5.6 18.0 0.5
C 3.477 -0.447 1.139 0.004 0.014 -0.042 -103.4 88.5 368.0 7.3
C 1.009 -0.505 1.733 -0.009 -0.030 -0.024 -58.9 56.5 27.5 0.9
C -0.306 -0.022 1.546 -0.013 0.032 -0.002 -57.9 -151.5 120.6 2.2
H -0.406 -1.539 -0.852 -0.030 0.038 -0.009 38.7 -16.5 45.1 1.1
H -1.216 -2.999 -1.535 0.009 -0.028 0.016 7.6 -10.3 9.0 -0.3
H -0.923 -1.528 -2.516 0.041 -0.017 0.011 -31.1 -20.5 17.3 0.4
H -2.658 1.018 1.098 -0.012 0.005 -0.001 36.8 14.5 -61.1 0.2
H -2.103 2.296 0.013 -0.013 0.018 0.003 7.6 -28.7 -12.7 0.3
H 0.216 1.917 -1.152 0.005 -0.018 -0.017 14.2 -49.3 56.0 0.0
H 2.487 1.217 -0.741 -0.042 0.012 0.009 100.7 30.1 -50.8 2.2
H 4.009 0.263 1.847 0.018 0.006 0.029 -59.0 -46.9 -94.3 2.0
H 3.516 -1.375 1.674 0.005 0.055 -0.001 9.8 -68.7 6.3 1.9
H 3.999 -0.514 0.272 -0.027 0.017 0.026 145.3 -15.0 -244.7 5.3
H 1.249 -1.152 2.570 0.014 0.009 0.004 -21.2 -8.9 -13.0 0.2
H -1.121 -0.436 2.197 -0.036 -0.017 0.009 84.3 51.0 -54.5 2.2

Sum of the work: 47.5 kJ/mol. Energy above the relaxed shape: 46.8 kJ/mol

O=C(O)c1cnco1

11
positions, displacements, forces, work
O -1.570 0.353 -1.793 -0.026 -0.150 0.069 246.4 49.6 73.3 4.4
C -0.938 0.687 -0.786 0.204 -0.006 -0.040 -1183.2 446.3 -328.0 115.5
O -1.645 1.564 0.103 0.011 -0.046 0.007 10.7 70.6 -85.8 1.9
C -0.047 0.082 -0.090 -0.009 0.106 0.021 877.5 -485.3 165.8 27.9
C 0.608 0.116 1.056 0.052 0.067 -0.050 -202.2 235.2 565.0 11.5
N 1.537 -0.958 1.156 -0.039 -0.074 -0.010 -44.1 570.8 1028.9 25.4
C 1.572 -1.493 0.137 0.033 -0.038 0.131 -126.4 -271.5 -1152.4 72.4
O 0.660 -0.808 -0.799 0.068 0.188 0.032 109.4 -368.8 -196.7 34.1
H -2.486 1.923 -0.309 -0.115 -0.122 0.075 167.1 -94.8 20.7 3.0
H 0.120 0.855 1.913 -0.201 0.153 -0.012 211.0 -229.3 -174.6 37.7
H 2.167 -2.287 -0.374 -0.002 -0.044 -0.010 -66.4 77.1 83.7 2.0

Sum of the work: 335.9 kJ/mol. Energy above the relaxed shape: 319.8 kJ/mol

C=CC/C=C\C(=O)OCC(C)C

28
positions, displacements, forces, work
C 0.007 -0.146 -5.147 0.002 0.067 0.083 -130.5 -133.5 -217.8 13.6
C -0.138 -0.244 -3.855 -0.042 0.013 0.048 190.2 75.4 139.7 0.2
C 0.635 0.851 -2.977 0.183 0.057 0.002 -445.3 -275.7 122.8 48.5
C -0.604 1.378 -2.221 0.065 -0.110 0.040 243.1 364.3 -557.1 23.3
C -1.103 1.130 -1.089 0.077 -0.054 -0.027 -618.0 417.6 348.6 39.8
C -0.712 0.222 -0.177 -0.019 0.138 0.030 359.2 -955.0 257.1 65.5
O -0.028 -0.855 -0.560 -0.074 -0.042 -0.016 -202.7 436.9 119.2 2.6
O -1.176 0.200 1.112 0.027 -0.002 0.079 -105.7 315.0 -349.4 15.5
C -0.752 -0.770 1.975 0.030 0.030 0.000 -146.5 -268.8 -63.8 6.2
C 0.496 -0.342 2.601 -0.060 0.116 -0.005 372.2 -254.4 -134.6 25.6
C 0.552 0.994 3.368 0.061 0.120 0.026 -230.1 -392.3 111.8 29.1
C 0.911 -1.626 3.379 -0.053 -0.039 -0.162 -85.2 1442.6 1120.5 116.6
H -0.427 -0.943 -5.796 -0.017 0.052 0.054 37.9 83.7 36.9 -2.9
H 0.409 0.717 -5.620 -0.103 0.114 0.108 51.3 34.8 -31.0 2.3
H -0.621 -1.131 -3.439 -0.014 -0.049 -0.018 29.1 56.0 43.0 2.0
H 1.228 0.293 -2.277 0.107 -0.032 -0.015 70.5 10.5 10.3 -3.5
H 1.081 1.566 -3.603 0.071 0.038 -0.043 60.7 75.7 -53.5 -4.7
H -1.145 2.249 -2.726 -0.016 -0.062 0.069 89.4 -138.8 18.9 -4.2
H -2.080 1.832 -0.756 -0.090 0.061 -0.103 258.0 -197.4 -73.5 13.8
H -0.709 -1.843 1.393 0.029 -0.080 -0.077 18.6 255.1 151.7 15.8
H -1.583 -0.793 2.700 -0.015 0.023 -0.030 38.6 -34.5 2.3 0.7
H 1.298 -0.395 1.764 0.010 -0.007 -0.034 -122.3 75.0 89.0 2.4
H -0.141 0.795 4.241 0.082 -0.022 0.075 60.9 88.9 -73.9 1.3
H 1.509 1.123 3.719 0.045 -0.008 -0.041 211.7 33.1 89.4 -2.8
H 0.284 1.787 2.774 0.105 0.109 0.095 -89.7 169.5 -113.8 0.9
H 1.032 -2.429 3.062 -0.014 0.106 0.052 137.1 -1201.4 -581.4 79.8
H 1.884 -1.375 4.046 -0.042 -0.001 0.042 -154.3 -45.8 -173.5 0.4
H 0.203 -1.664 4.378 -0.028 0.045 0.036 101.4 -36.3 -238.0 6.5

Sum of the work: 494.1 kJ/mol. Energy above the relaxed shape: 481.7 kJ/mol

COC/C(C)=C\CF

19
positions, displacements, forces, work
C 0.971 -1.871 1.101 0.145 -0.067 -0.014 -444.8 382.7 558.2 49.0
O 1.585 -0.560 1.045 0.029 0.034 -0.087 118.7 -182.5 146.0 7.7
C 1.228 0.179 -0.189 -0.039 -0.034 -0.194 131.4 642.2 935.8 104.3
C -0.122 0.716 0.278 0.000 -0.075 0.206 -354.4 149.5 -704.9 78.2
C -0.424 1.770 1.466 -0.043 0.141 0.177 367.3 -803.9 11.2 63.6
C -1.196 0.643 -0.847 -0.122 0.046 0.001 1285.4 -384.8 274.1 87.1
C -0.960 -0.228 -2.064 0.012 -0.021 0.032 1.3 429.1 -190.4 7.5
F -1.996 -1.041 -2.045 -0.060 0.175 0.024 -207.5 -223.9 -81.8 14.3
H -0.415 -1.536 1.054 -0.163 0.092 -0.083 362.8 -151.4 44.7 38.4
H 1.109 -2.337 0.278 0.045 0.052 0.057 97.8 -312.5 -552.9 21.7
H 1.213 -2.647 1.986 0.094 -0.282 -0.012 -32.4 259.0 -152.9 37.1
H 2.180 1.126 -0.038 0.183 0.104 -0.070 -282.2 -279.0 -138.4 35.5
H 1.282 -0.559 -0.787 -0.150 -0.199 0.123 30.1 -377.0 -555.6 -1.1
H 0.324 2.469 1.286 0.063 -0.043 0.001 67.3 165.3 55.3 1.4
H -1.377 1.789 1.138 0.040 -0.165 -0.196 -328.7 154.3 41.4 23.4
H -0.173 0.803 2.264 -0.031 -0.265 0.073 -84.0 359.3 -100.7 50.0
H -2.012 1.054 -0.698 0.030 -0.009 -0.004 -755.7 354.3 99.5 13.1
H -1.001 0.501 -3.104 0.182 0.100 -0.129 -12.3 -176.1 251.6 26.2
H -0.056 -0.789 -2.220 -0.050 -0.100 0.000 39.8 -4.8 59.7 0.8

Sum of the work: 658.1 kJ/mol. Energy above the relaxed shape: 753.5 kJ/mol

Clc1ccc(Oc2ccccc2)[nH]1

21
positions, displacements, forces, work
Cl -4.158 -0.598 -2.108 0.005 -0.045 0.016 24.6 29.1 19.2 0.4
C -2.439 -0.651 -2.021 0.023 0.038 0.067 -174.2 -681.4 -435.7 29.5
C -1.601 -1.726 -2.667 0.033 -0.076 -0.069 40.0 692.0 441.8 40.9
C -0.288 -1.316 -2.318 0.011 -0.061 -0.038 -378.3 433.4 208.0 19.3
C -0.374 -0.016 -1.584 0.012 0.059 0.015 -249.9 -640.1 -356.9 23.1
O 0.583 0.683 -1.126 0.002 -0.051 -0.030 261.7 320.4 123.5 9.8
C 0.843 0.708 0.226 -0.002 0.081 -0.033 -289.6 -375.6 53.7 15.8
C 0.231 -0.234 1.093 -0.012 0.084 0.014 20.2 -144.4 145.2 5.2
C 0.642 -0.368 2.477 0.064 -0.023 0.046 -208.9 61.0 -193.1 11.8
C 1.494 0.600 2.992 -0.004 0.046 0.038 27.1 -157.0 278.8 -1.6
C 2.081 1.486 2.156 -0.013 -0.005 0.043 -131.4 -49.6 -204.9 3.4
C 1.717 1.508 0.773 -0.052 -0.025 0.008 445.0 464.9 61.4 17.1
N -1.728 0.233 -1.474 -0.022 -0.043 0.005 355.5 342.2 203.1 10.8
H -1.926 -2.550 -3.096 0.022 -0.023 0.038 -144.2 -334.6 -188.4 1.3
H 0.571 -1.757 -2.548 -0.040 0.017 -0.027 328.3 -166.6 -82.1 6.9
H -0.487 -0.993 0.728 -0.022 0.032 0.057 46.3 66.2 1.8 -0.6
H 0.070 -1.061 3.127 -0.042 0.017 0.053 70.1 37.8 -58.0 2.7
H 1.751 0.539 4.116 0.000 0.014 0.113 -30.1 31.0 -194.3 10.8
H 2.776 2.138 2.548 -0.037 -0.056 0.040 129.4 142.4 35.3 5.7
H 2.260 2.290 0.116 0.039 0.038 0.021 -93.9 -137.1 101.8 3.4
H -2.062 1.077 -1.083 -0.007 -0.028 -0.049 -47.6 65.6 39.8 1.7

Sum of the work: 217.2 kJ/mol. Energy above the relaxed shape: 218.7 kJ/mol

C=C[C@@H](Cl)OC=N

13
positions, displacements, forces, work
C 1.819 -1.006 1.663 0.163 -0.108 0.070 -815.9 582.5 -552.0 117.3
C 0.838 0.166 1.126 -0.127 -0.016 -0.111 2654.8 -74.4 1662.5 260.3
C -0.091 0.035 0.502 0.166 -0.055 0.105 -2116.8 -114.0 -1511.9 251.9
Cl -1.513 0.629 1.313 0.172 0.014 -0.041 -174.4 43.9 121.6 17.2
O -0.156 0.985 -0.772 -0.059 0.031 -0.069 484.5 122.1 598.0 33.0
C -0.682 0.683 -1.822 0.172 -0.004 -0.031 -603.9 -161.2 -529.3 43.4
N -1.676 -0.130 -1.954 -0.044 0.172 -0.089 31.6 -188.2 -15.3 16.2
H 2.528 -0.799 2.284 -0.010 0.020 0.075 394.1 52.4 330.9 -11.0
H 1.255 -1.652 1.137 -0.096 0.235 -0.141 -13.5 -420.8 -61.2 44.5
H 1.244 1.031 1.491 -0.010 -0.145 -0.057 26.2 248.3 57.0 19.8
H -0.335 -0.901 0.185 0.143 0.017 0.121 -80.9 -254.0 -136.8 16.2
H -0.670 1.415 -2.595 -0.003 -0.024 -0.043 141.7 82.5 -74.1 -0.4
H -2.031 -0.296 -2.923 0.060 0.022 -0.154 72.4 80.9 110.7 5.5

Sum of the work: 813.8 kJ/mol. Energy above the relaxed shape: 750.8 kJ/mol